Reaction enthalpies from bond strengths, computed (gas phase, 298.15 K, bond dissociation enthalpies in kJ/mol, machine-learned potential, ±2 kJ/mol)

O=C(O)CNc1cccc(O)c1 + C → CC(=O)CNc1cccc(O)c1 + O
Broken: C-O in O=C(O)CNc1cccc(O)c1 462.3, C-H in C 438.0
Formed: C-C in CC(=O)CNc1cccc(O)c1 365.0, O-H in O 496.4
ΔH = 900.3 - 861.4 = 38.9 kJ/mol